**Vibrations of COC(=O)[C@H](O)/C=C\N(C)C, C7H13NO3 (computed, isolated molecules, harmonic)**

Harmonic vibrations (cm^-1): 36, 47, 69, 115, 149, 162, 185, 216, 227, 252, 308, 336, 346, 362, 382, 442, 457, 550, 678, 719, 755, 801, 834, 936, 967, 1016, 1037, 1089, 1118, 1121, 1132, 1176, 1186, 1218, 1241, 1258, 1294, 1314, 1330, 1411, 1445, 1449, 1456, 1483, 1486, 1494, 1497, 1508, 1510, 1523, 1535, 1705, 1785, 2981, 2985, 3068, 3085, 3090, 3130, 3133, 3141, 3153, 3157, 3179, 3184, 3752
Zero-point energy: 533.4 kJ/mol
Entropy at 298.15 K (vibrations below 60 cm^-1 counted as 60): 466.8 J/(mol K)
Rotational constants (GHz): 1.675, 0.658, 0.537